Bond dissociation enthalpy by substituent (computed, gas phase, 298.15 K, ±1.8 kJ/mol)

substituent: molecule, product, bond dissociation enthalpy (kJ/mol)
cyclopropyl: NCC(CC1CC1)[N+](=O)[O-], [NH]CC(CC1CC1)[N+](=O)[O-] + [H], 419.6
fluoromethyl: NCC(CCF)[N+](=O)[O-], [NH]CC(CCF)[N+](=O)[O-] + [H], 421.9
4-pyridyl: NCC(Cc1ccncc1)[N+](=O)[O-], [NH]CC(Cc1ccncc1)[N+](=O)[O-] + [H], 422.5
methylthio: CSCC(CN)[N+](=O)[O-], CSCC(C[NH])[N+](=O)[O-] + [H], 423.0
H: CC(CN)[N+](=O)[O-], CC(C[NH])[N+](=O)[O-] + [H], 423.2
chloromethyl: NCC(CCCl)[N+](=O)[O-], [NH]CC(CCCl)[N+](=O)[O-] + [H], 426.6

methyl: CCCCCBr, [CH2]CCC + [CH2]Br, 375.7
cyclopropyl: BrCCCCC1CC1, [CH2]Br + [CH2]CCC1CC1, 375.7
H: CCCCBr, [CH2]CC + [CH2]Br, 375.8
ethyl: CCCCCCBr, [CH2]CCCC + [CH2]Br, 375.9
aminomethyl: NCCCCCBr, [CH2]CCCN + [CH2]Br, 375.9
benzyl: BrCCCCCc1ccccc1, [CH2]Br + [CH2]CCCc1ccccc1, 376.0
isopropyl: CC(C)CCCCBr, [CH2]CCC(C)C + [CH2]Br, 376.3
mercapto: SCCCCBr, [CH2]CCS + [CH2]Br, 376.4
tert-butyl: CC(C)(C)CCCCBr, [CH2]CCC(C)(C)C + [CH2]Br, 376.9
phenyl: BrCCCCc1ccccc1, [CH2]Br + [CH2]CCc1ccccc1, 377.1
fluoro: FCCCCBr, [CH2]CCF + [CH2]Br, 377.5
methylthio: CSCCCCBr, [CH2]CCSC + [CH2]Br, 377.9
carboxy: O=C(O)CCCCBr, [CH2]CCC(=O)O + [CH2]Br, 377.9
acetoxy: CC(=O)OCCCCBr, [CH2]CCOC(C)=O + [CH2]Br, 378.0
hydroxy: OCCCCBr, [CH2]CCO + [CH2]Br, 378.2
ethynyl: C#CCCCCBr, C#CCC[CH2] + [CH2]Br, 378.3
methoxycarbonyl: COC(=O)CCCCBr, [CH2]CCC(=O)OC + [CH2]Br, 379.2
carbamoyl: NC(=O)CCCCBr, [CH2]CCC(N)=O + [CH2]Br, 379.2
methylsulfonyl: CS(=O)(=O)CCCCBr, [CH2]CCS(C)(=O)=O + [CH2]Br, 381.1
acetamido: CC(=O)NCCCCBr, [CH2]CCNC(C)=O + [CH2]Br, 381.6